Computed electron affinities of radicals (isolated molecules, 298.15 K, ±2 kJ/mol)

radical: anion; electron affinity (kJ/mol)
COC(=O)[CH]C(=O)C=C[N+](=O)[O-]: COC(=O)[CH-]C(=O)C=C[N+](=O)[O-]; 337.5